Computed positions (Å) and forces (eV/Å, ±0.009), one bond to hydrogen stretched or pressed. Atoms in the order of the SMILES, hydrogens last

molecule	bond	relaxed length (Å)	length (Å)	force on H, away from its neighbour (eV/Å)	energy above the relaxed shape (eV)
C#CC[C@H]1N[C@@H]1C#CC	C6–H15	1.08	0.95	6.62	0.38

C#CC[C@H]1N[C@@H]1C#CC

atom x y z Fx Fy Fz
C1 0.03 -3.76 0.13 -0.04 0.05 -0.01
C2 -0.78 -2.90 -0.07 0.05 -0.07 0.01
C3 -1.74 -1.82 -0.32 0.01 0.03 0.04
C4 -1.05 -0.50 -0.58 0.01 0.02 -0.10
N5 -1.87 0.68 -0.33 -0.05 -0.01 -0.05
C6 -0.71 0.39 0.54 1.74 1.87 -5.86
C7 0.45 1.24 0.45 0.09 0.06 -0.08
C8 1.42 1.96 0.37 -0.06 -0.05 0.00
C9 2.59 2.83 0.27 0.04 0.01 0.01
H10 0.74 -4.53 0.32 0.00 0.00 0.00
H11 -2.40 -1.70 0.53 0.00 -0.01 -0.01
H12 -2.37 -2.08 -1.18 -0.01 0.00 -0.02
H13 -0.38 -0.48 -1.43 -0.02 0.00 0.00
H14 -1.61 1.42 -0.97 0.00 0.00 -0.02
H15 -0.96 0.12 1.42 -1.75 -1.92 6.09
H16 3.47 2.25 0.01 -0.01 0.00 0.00
H17 2.77 3.33 1.22 0.00 0.00 0.00
H18 2.44 3.59 -0.49 0.00 0.01 -0.01